Computed proton affinities of CSc1cccc(C(=O)NCC(C)=O)c1 (isolated molecules, 298.15 K, ±3 kJ/mol)

ion formed: atom, proton affinity (kJ/mol)
- CSc1cccc(C(=[OH+])NCC(C)=O)c1: O, 918
- C[SH+]c1cccc(C(=O)NCC(C)=O)c1: S, 846